Calculated bond lengths and angles of C[S@@](=O)CC(=O)O (isolated molecules, atoms numbered as in the SMILES, hydrogens last)

bond,length (Å)
C1-S2,1.793
S2=O3,1.498
S2-C4,1.808
C4-C5,1.523
C5=O6,1.200
C5-O7,1.331

angle,value (degrees)
C1-S2-O3,106.5
C1-S2-C4,97.7
O3-S2-C4,104.9
S2-C4-C5,114.3
C4-C5-O6,121.3
C4-C5-O7,116.0
O6-C5-O7,122.7